Calculated reaction enthalpies from bond strengths (gas phase, 298.15 K, bond dissociation enthalpies in kJ/mol, ±3 kJ/mol)

N=C(Cc1ccccc1)Oc1ccccc1 + Cl → Clc1ccccc1 + N=C(O)Cc1ccccc1; broken C-O in N=C(Cc1ccccc1)Oc1ccccc1 384.5, Cl-H in Cl 431.1; formed C-Cl in Clc1ccccc1 405.4, O-H in N=C(O)Cc1ccccc1 426.0; ΔH 815.6 - 831.4 = -15.8 kJ/mol